Enthalpies of isomers (calculated, isolated molecules, 298.15 K)

C9H14Cl2O5 (±0.3 kcal/mol):

| isomer | enthalpy above the lowest of these (kcal/mol) |
| --- | --- |
| COC(=O)C[C@]1(Cl)CO[C@H](Cl)[C@](O)(CO)C1 | 0.0 |
| COC(=O)C[C@]1(Cl)CO[C@H](Cl)[C@@](O)(CO)C1 | 0.4 |
| COC(=O)C[C@]1(Cl)CO[C@@H](Cl)[C@](O)(CO)C1 | 0.5 |
| COC(=O)C[C@]1(Cl)CO[C@@H](Cl)[C@@](O)(CO)C1 | 2.2 |

C10H10N2O3 (±0.7 kcal/mol):

| isomer | enthalpy above the lowest of these (kcal/mol) |
| --- | --- |
| N#CCN[C@H](Oc1ccccc1)C(=O)O | 0.0 |
| N#CCCOCc1ccc([N+](=O)[O-])cc1 | 66.5 |

C6H3BrO (±0.4 kcal/mol):

| isomer | enthalpy above the lowest of these (kcal/mol) |
| --- | --- |
| C#Cc1ccoc1Br | 0.0 |
| C#Cc1ccc(Br)o1 | 0.1 |
| C#Cc1cocc1Br | 0.1 |